Conformers, computed (gas phase, atoms numbered as in the SMILES, hydrogens last, from a machine-learned potential, ±0.4 kJ/mol)

**CC(=O)N[C@@H]1CC[C@@H](/C=N/c2ccnc3[nH]cnc23)C1**

conformer	shape	energy above the lowest (kJ/mol)
1	C1-C2-N4-C5 -179°; C2-N4-C5-C6 -76°; C7-C8-C9-N10 111°; C9-N10-C11-C12 -135°	0.0
2	C1-C2-N4-C5 -177°; C2-N4-C5-C6 -77°; C7-C8-C9-N10 -129°; C9-N10-C11-C12 -141°	0.4
3	C1-C2-N4-C5 178°; C2-N4-C5-C6 -89°; C7-C8-C9-N10 -117°; C9-N10-C11-C12 142°	1.4
4	C1-C2-N4-C5 177°; C2-N4-C5-C6 -173°; C7-C8-C9-N10 5°; C9-N10-C11-C12 -142°	1.5
5	C1-C2-N4-C5 -179°; C2-N4-C5-C6 65°; C7-C8-C9-N10 -1°; C9-N10-C11-C12 137°	1.5

**CC(=O)N[C@@H]1CC[C@H](/C=N/c2ccnc3[nH]cnc23)C1**

conformer	shape	energy above the lowest (kJ/mol)
1	C1-C2-N4-C5 -179°; C2-N4-C5-C6 -129°; C7-C8-C9-N10 11°; C9-N10-C11-C12 -121°; hydrogen bond N4-H···N18 2.20 Å	0.0
2	C1-C2-N4-C5 179°; C2-N4-C5-C6 -91°; C7-C8-C9-N10 5°; C9-N10-C11-C12 -129°; hydrogen bond N4-H···N18 2.18 Å	0.4
3	C1-C2-N4-C5 179°; C2-N4-C5-C6 -95°; C7-C8-C9-N10 -103°; C9-N10-C11-C12 -141°; hydrogen bond N4-H···N10 2.26 Å	8.1
4	C1-C2-N4-C5 178°; C2-N4-C5-C6 57°; C7-C8-C9-N10 121°; C9-N10-C11-C12 138°	19.1
5	C1-C2-N4-C5 -179°; C2-N4-C5-C6 -163°; C7-C8-C9-N10 -4°; C9-N10-C11-C12 142°	19.8